## Deprotonation enthalpies (computed, gas phase, 298.15 K, ±0.02 eV)

### C#CC1CCCOCC1

{"ion_formed": "[C-]#CC1CCCOCC1", "atom": "C", "deprotonation_enthalpy_ev": 16.367}

### C#CC1CCCSC1

{"ion_formed": "[C-]#CC1CCCSC1", "atom": "C", "deprotonation_enthalpy_ev": 16.286}